## Tautomers (calculated, gas phase, 298.15 K, ±0.018 eV)

| tautomer A | tautomer B | ΔH (A to B) (eV) | ΔG (A to B) (eV) | B at equilibrium (%) |
| --- | --- | --- | --- | --- |
| N#CC=C(O)NC=CO | N#CCC(=O)NCC=O | -0.922 | -0.916 | >99 |
| N#CCC(=O)NC=CO | N#CCC(=O)NCC=O | -0.178 | -0.227 | >99 |
| N#CC=C(O)NCC=O | N#CCC(=O)NCC=O | -0.687 | -0.691 | >99 |
| N#CCC(O)=NCC=O | N#CCC(=O)NCC=O | -0.677 | -0.720 | >99 |
| N#CCc1cc[nH]n1 | N#CCc1ccn[nH]1 | 0.079 | 0.079 | 4 |
| CC(S)C=N | CC(=S)CN | 0.197 | 0.176 | <1 |
| C=C(S)CN | CC(=S)CN | -0.028 | -0.059 | 91 |
| CC(S)=CN | CC(=S)CN | 0.267 | 0.250 | <1 |
| C#CC=C(C)N | C#CCC(C)=N | 0.208 | 0.192 | <1 |
| C#CCC(=C)N | C#CCC(C)=N | -0.139 | -0.160 | >99 |
| CSN=C(O)NN(C)C | CSNC(=O)NN(C)C | -0.595 | -0.602 | >99 |
| CSNC(O)=NN(C)C | CSNC(=O)NN(C)C | -0.471 | -0.478 | >99 |
| OC=CC(O)[SiH3] | O=CCC(O)[SiH3] | -0.370 | -0.377 | >99 |
| NCC1=C(O)OC(N)C1 | NCC1CC(N)OC1=O | -0.981 | -0.974 | >99 |
| C=CCSCN=C(C)O | C=CCSCNC(C)=O | -0.612 | -0.634 | >99 |
| C=CCSCNC(=C)O | C=CCSCNC(C)=O | -1.181 | -1.182 | >99 |